**Computed geometry (gas phase, Å, at the energy minimum)**

**N#Cc1ccc([C@@H](Br)Cc2ccc(N)cc2)cc1, C15H13BrN2**

Rotational constants (GHz): 0.316, 0.262, 0.155

31
C15H13BrN2
C -2.149 -0.946 0.643
H 1.139 -1.999 -1.476
C 2.222 1.003 2.322
H 3.455 -0.755 2.366
C 1.427 1.839 1.540
C 0.640 -1.148 -1.941
C 1.843 0.431 -0.379
H -4.596 -0.526 1.350
H -3.705 0.546 -1.966
C -0.938 -1.238 0.033
H -2.312 -1.217 1.678
C 2.643 -0.397 0.411
Br 3.189 -0.205 -2.822
C -1.713 -0.250 -2.000
H -5.141 0.156 -0.064
H -1.556 0.021 -3.037
C 2.835 -0.117 1.753
N -4.359 0.050 0.560
C -2.929 0.047 -1.400
H -0.165 -1.736 0.605
C 1.535 0.086 -1.806
H 0.955 2.702 1.986
H 3.127 -1.256 -0.034
C -3.162 -0.299 -0.067
C 2.410 1.291 3.715
C 1.243 1.548 0.195
H 0.521 -1.375 -3.000
C -0.697 -0.897 -1.298
N 2.557 1.519 4.841
H 1.068 0.936 -2.298
H 0.614 2.187 -0.409

**C=C/C=C(/C#N)C(=O)c1ccc(OC)cc1, C13H11NO2**

Rotational constants (GHz): 1.129, 0.255, 0.233

27
C13H11NO2
C 1.365 -0.663 0.582
H -5.911 -0.223 -0.970
H -0.178 -2.809 0.565
C 3.243 1.007 0.471
H -4.892 0.840 0.024
H 5.856 0.216 -1.579
H 3.639 1.960 0.806
C -2.820 -0.840 -0.235
C -2.178 0.396 -0.260
C 5.240 0.757 -0.877
C 2.028 0.641 0.943
C -2.097 -2.001 0.070
C 4.060 0.270 -0.467
N 0.820 2.214 2.610
C -4.900 0.129 -0.803
C 1.360 1.515 1.859
H 5.612 1.704 -0.510
O -4.133 -1.022 -0.493
O 2.042 -1.671 0.496
H -2.715 1.301 -0.498
H 3.704 -0.686 -0.820
H -4.527 0.615 -1.706
H -0.335 1.431 0.002
C -0.750 -1.921 0.341
H -2.622 -2.945 0.085
C -0.092 -0.682 0.332
C -0.819 0.465 0.031

**C=C[C@@H](N/C=C/c1ccc(Cl)cc1)[N+](=O)[O-], C11H11ClN2O2**

Rotational constants (GHz): 1.489, 0.159, 0.152

27
C11H11ClN2O2
O -0.640 2.804 -1.490
C -0.234 1.089 -4.766
H -0.842 0.544 -0.043
H 0.826 -2.471 1.503
H -1.604 0.987 2.199
C -0.110 -0.164 0.325
N 1.167 -0.118 -1.750
C 0.228 -1.854 2.160
C 0.013 -2.279 3.463
N 0.406 2.204 -1.662
H 1.721 -1.149 -0.040
H 0.450 -3.199 3.824
H -1.286 0.948 -4.556
H 1.726 1.206 -4.005
C -0.791 -1.520 4.304
H 0.053 1.269 -5.790
C -0.337 -0.666 1.683
H -0.729 0.547 -2.244
O 1.519 2.598 -1.365
H -2.007 0.230 4.518
C 0.317 0.817 -2.366
H 2.136 -0.036 -2.009
C 0.675 1.048 -3.796
C -1.153 0.068 2.549
Cl -1.069 -2.050 5.928
C -1.382 -0.348 3.854
C 0.947 -0.502 -0.428

**C=CC/C=C\c1cccc(C=O)c1, C12H12O**

Rotational constants (GHz): 1.145, 0.542, 0.391

25
C12H12O
C -1.684 -1.367 -0.146
O -2.808 -3.108 1.028
C 2.087 0.576 2.017
H 3.073 -0.320 0.383
H 2.446 2.308 -0.413
C -1.337 0.553 -2.106
C -0.337 0.384 -1.145
C 0.873 1.219 -1.209
H -0.974 -2.494 1.586
H 1.204 1.477 -2.209
C -1.834 -2.401 0.899
H -1.201 1.298 -2.879
C -0.521 -0.604 -0.173
H 1.388 2.556 1.755
H 0.259 -0.802 0.553
H 1.969 0.572 3.095
H 3.492 -0.987 2.056
H 0.192 1.333 1.416
H -3.263 -0.050 -2.833
C -2.686 -1.168 -1.097
C 1.247 1.582 1.278
C -2.504 -0.208 -2.080
C 1.568 1.718 -0.178
C 2.929 -0.290 1.454
H -3.578 -1.776 -1.053

**CC[C@@H]1O[C@@H]1c1ccc(Cl)cc1, C10H11ClO**

Rotational constants (GHz): 1.782, 0.396, 0.378

23
C10H11ClO
O -1.563 1.317 -1.480
H -3.077 -1.072 1.554
Cl 4.680 -0.890 -0.012
H 0.878 1.485 1.809
H 3.150 0.506 1.925
H -1.320 -1.084 1.712
C -2.047 0.630 -0.323
H -2.824 -1.236 -0.957
C 2.363 -0.310 -1.272
C 2.565 0.433 1.020
H 0.507 0.174 -2.241
H -1.079 -1.207 -0.774
H 2.795 -0.804 -2.129
C 3.089 -0.210 -0.094
H -2.161 -2.502 1.089
C -0.830 1.457 -0.264
C -2.151 -1.414 1.089
C 0.536 0.875 -0.223
H -2.951 1.071 0.090
C 1.085 0.235 -1.331
C 1.290 0.977 0.946
H -0.921 2.437 0.193
C -2.013 -0.869 -0.327

**O=C(/C=C/[C@@H](O)CO)c1ccccc1, C11H12O3**

Rotational constants (GHz): 1.981, 0.260, 0.235

26
C11H12O3
H -3.349 1.002 2.817
C -0.542 -1.060 -0.298
H 3.744 0.471 -0.919
O -0.405 -2.035 -1.017
C 3.460 0.948 -1.859
H -1.582 1.077 1.113
C 2.020 1.417 -1.759
O 1.890 2.360 -0.718
H 1.091 -0.514 -2.278
H 1.758 1.880 -2.720
H 3.564 0.230 -2.677
H 2.608 2.988 -0.837
H 0.326 0.905 0.308
H -3.621 -3.247 2.365
C -3.594 -1.127 2.704
C 1.108 0.264 -1.522
C -3.018 0.087 2.348
O 4.237 2.115 -2.097
C -2.014 0.126 1.387
H -4.370 -1.156 3.456
H 5.160 1.911 -1.947
H -1.849 -3.163 0.622
C -2.182 -2.264 1.120
C -3.173 -2.304 2.089
C 0.325 0.137 -0.449
C -1.591 -1.049 0.766